# Computed bond dissociation enthalpies (gas phase, 298.15 K, ±0.02 eV)

## COc1ccc(CC(=O)COC(C)=O)cc1

bond	radicals formed	bond dissociation enthalpy (eV)
C-O	methyl radical, [CH3] + CC(=O)OCC(=O)Cc1ccc([O])cc1	2.815
C-O	methoxy radical, C[O] + CC(=O)OCC(=O)Cc1cc[c]cc1	4.425
C-C	COc1cc[c]cc1 + [CH2]C(=O)COC(C)=O	4.267
C-C	[CH2]c1ccc(OC)cc1 + CC(=O)OC[C]=O	3.142
C-C	COc1ccc(C[C]=O)cc1 + [CH2]OC(C)=O	3.580
C-O	[CH2]C(=O)Cc1ccc(OC)cc1 + CC([O])=O	3.549
C-O	COc1ccc(CC(=O)C[O])cc1 + acetyl radical, C[C]=O	4.276
C-C	COc1ccc(CC(=O)CO[C]=O)cc1 + methyl radical, [CH3]	4.162
C-H	[CH2]Oc1ccc(CC(=O)COC(C)=O)cc1 + hydrogen atom, [H]	4.239
C-H	COc1[c]cc(CC(=O)COC(C)=O)cc1 + hydrogen atom, [H]	4.919
C-H	COc1c[c]c(CC(=O)COC(C)=O)cc1 + hydrogen atom, [H]	4.880
C-H	COc1ccc([CH]C(=O)COC(C)=O)cc1 + hydrogen atom, [H]	3.564
C-H	COc1ccc(CC(=O)[CH]OC(C)=O)cc1 + hydrogen atom, [H]	3.938
C-H	[CH2]C(=O)OCC(=O)Cc1ccc(OC)cc1 + hydrogen atom, [H]	4.283

## C=CC(=O)OCC#N

bond	radicals formed	bond dissociation enthalpy (eV)
C-C	vinyl radical, [CH]=C + N#CCO[C]=O	4.637
C-O	C=C[C]=O + N#CC[O]	4.334
C-O	C=CC([O])=O + [CH2]C#N	3.334
C-C	[CH2]OC(=O)C=C + [C]#N	4.937
C-H	[CH]=CC(=O)OCC#N + hydrogen atom, [H]	4.881
C-H	C=[C]C(=O)OCC#N + hydrogen atom, [H]	4.897
C-H	C=CC(=O)O[CH]C#N + hydrogen atom, [H]	3.913